**Reaction energies (computed, isolated molecules, 298.15 K, from a machine-learned potential, ±0.8 kcal/mol)**

| reaction | type | ΔH (kcal/mol) | Gibbs energy of reaction (kcal/mol) | log10 K |
| --- | --- | --- | --- | --- |
| CC(=O)Nc1cccc(C(=O)NCC(N)=O)c1 + C = CC(N)=O + CNC(=O)c1cccc(NC(C)=O)c1 | exchange of groups with methane | 5.8 | 0.9 | -0.7 |
| c1n[nH]c2c1CCSC2 + ClCl = ClC1CSCc2[nH]ncc21 + Cl | chlorination of a saturated carbon | -30.1 | -29.6 | 21.7 |